Bonds broken and formed, calculated (isolated molecules, 298.15 K, bond dissociation enthalpies in kcal/mol, machine-learned potential, ±0.5 kcal/mol)

silylcyclohexane, [SiH3]C1CCCCC1 + hydrogen chloride, Cl → [SiH3]C1CCC(Cl)CC1 + hydrogen, [H][H]; broken C-H in silylcyclohexane, [SiH3]C1CCCCC1 99.0, Cl-H in hydrogen chloride, Cl 103.0; formed C-Cl in [SiH3]C1CCC(Cl)CC1 86.2, H-H in hydrogen, [H][H] 104.1; ΔH 202.0 - 190.3 = 11.7 kcal/mol

methoxycyclobutane, COC1CCC1 + hydrogen fluoride, F → fluorocyclobutane, FC1CCC1 + methanol, CO; broken C-O in methoxycyclobutane, COC1CCC1 89.1, F-H in hydrogen fluoride, F 136.3; formed C-F in fluorocyclobutane, FC1CCC1 116.7, O-H in methanol, CO 104.7; ΔH 225.4 - 221.4 = 4.0 kcal/mol

C=CC1CC(Br)CO1 + hydrogen peroxide, OO → vinyl alcohol, C=CO + OC1CC(Br)CO1; broken C-C in C=CC1CC(Br)CO1 96.7, O-O in hydrogen peroxide, OO 50.1; formed C-O in vinyl alcohol, C=CO 109.7, C-O in OC1CC(Br)CO1 98.8; ΔH 146.8 - 208.5 = -61.7 kcal/mol

CC=CC1CC(CN)C1 + chlorine, ClCl → CC=CC1CC(C(N)Cl)C1 + hydrogen chloride, Cl; broken C-H in CC=CC1CC(CN)C1 91.5, Cl-Cl in chlorine, ClCl 57.8; formed C-Cl in CC=CC1CC(C(N)Cl)C1 82.3, H-Cl in hydrogen chloride, Cl 103.0; ΔH 149.3 - 185.3 = -36.0 kcal/mol

CCCC(=O)C=CO + methane, C → CCCC(=O)C=COC + hydrogen, [H][H]; broken O-H in CCCC(=O)C=CO 94.3, C-H in methane, C 104.7; formed O-C in CCCC(=O)C=COC 65.0, H-H in hydrogen, [H][H] 104.1; ΔH 199.0 - 169.1 = 29.9 kcal/mol